**Conformers (computed, isolated molecules, atoms numbered as in the SMILES, hydrogens last, ±0.1 kcal/mol)**

CS[C@H]1C[C@@H](C)CCC1=O:

| conformer | shape | ΔE (kcal/mol) |
| --- | --- | --- |
| 1 | C1-S2-C3-C4 172° | 0.00 |
| 2 | C1-S2-C3-C4 68° | 0.85 |
| 3 | C1-S2-C3-C4 172° | 1.14 |
| 4 | C1-S2-C3-C4 164° | 4.11 |
| 5 | C1-S2-C3-C4 -69° | 4.45 |

NC(=O)c1nnsc1S(=O)(=O)N[C@]12CCN[C@H]1[C@@H](S)CCN2:

| conformer | shape | ΔE (kcal/mol) |
| --- | --- | --- |
| 1 | H23-N1-C2-O3 -177°; N1-C2-C4-N5 -9°; S7-C8-S9-O10 -14°; C8-S9-N12-C13 151°; S9-N12-C13-C14 -77°; N12 on C13 axial; C14 on C13 equatorial; N16 on C17 axial; S19 on C18 equatorial; hydrogen bond N12-H···O3 1.93 Å | 0.00 |
| 2 | H23-N1-C2-O3 -178°; N1-C2-C4-N5 -7°; S7-C8-S9-O10 -18°; C8-S9-N12-C13 85°; S9-N12-C13-C14 -58°; hydrogen bond N12-H···O3 1.92 Å | 0.19 |
| 3 | H23-N1-C2-O3 176°; N1-C2-C4-N5 12°; S7-C8-S9-O10 13°; C8-S9-N12-C13 -157°; S9-N12-C13-C14 78°; N12 on C13 axial; C14 on C13 equatorial; N16 on C17 axial; S19 on C18 equatorial; hydrogen bond N12-H···O3 1.91 Å | 1.05 |
| 4 | H23-N1-C2-O3 177°; N1-C2-C4-N5 10°; S7-C8-S9-O10 -112°; C8-S9-N12-C13 -76°; S9-N12-C13-C14 50°; hydrogen bond N12-H···O3 1.94 Å | 2.48 |
| 5 | H23-N1-C2-O3 1°; N1-C2-C4-N5 10°; S7-C8-S9-O10 -119°; C8-S9-N12-C13 -65°; S9-N12-C13-C14 87°; N12 on C13 axial; C14 on C13 equatorial; N16 on C17 axial; S19 on C18 equatorial; hydrogen bond N12-H···O3 2.13 Å | 2.88 |

NC(=O)c1nnsc1S(=O)(=O)N[C@]12CCN[C@@H]1[C@H](S)CCN2:

| conformer | shape | ΔE (kcal/mol) |
| --- | --- | --- |
| 1 | H23-N1-C2-O3 1°; N1-C2-C4-N5 -5°; S7-C8-S9-O10 -13°; C8-S9-N12-C13 95°; S9-N12-C13-C14 -60°; N12 on C13 axial; C14 on C13 equatorial; N16 on C17 equatorial; S19 on C18 axial; hydrogen bond N12-H···O3 2.16 Å | 0.00 |
| 2 | H23-N1-C2-O3 176°; N1-C2-C4-N5 8°; S7-C8-S9-O10 11°; C8-S9-N12-C13 -158°; S9-N12-C13-C14 -68°; N12 on C13 axial; C14 on C13 equatorial; N16 on C17 equatorial; S19 on C18 axial; hydrogen bond N12-H···O3 1.89 Å; hydrogen bond N22-H···O10 2.28 Å | 1.15 |
| 3 | H23-N1-C2-O3 177°; N1-C2-C4-N5 11°; S7-C8-S9-O10 5°; C8-S9-N12-C13 -77°; S9-N12-C13-C14 -68°; N12 on C13 axial; C14 on C13 equatorial; N16 on C17 equatorial; S19 on C18 axial | 2.05 |
| 4 | H23-N1-C2-O3 -6°; N1-C2-C4-N5 -26°; S7-C8-S9-O10 151°; C8-S9-N12-C13 -82°; S9-N12-C13-C14 -68°; N12 on C13 axial; C14 on C13 equatorial; N16 on C17 equatorial; S19 on C18 axial; hydrogen bond N22-H···O3 1.94 Å | 3.13 |
| 5 | H23-N1-C2-O3 -179°; N1-C2-C4-N5 -6°; S7-C8-S9-O10 -13°; C8-S9-N12-C13 86°; S9-N12-C13-C14 -66°; hydrogen bond N12-H···O3 2.08 Å; hydrogen bond N22-H···O10 2.16 Å | 5.15 |

O/N=C/c1ccon1:

| conformer | shape | ΔE (kcal/mol) |
| --- | --- | --- |
| 1 | H9-O1-N2-C3 180°; N2-C3-C4-C5 0° | 0.00 |
| 2 | H9-O1-N2-C3 -180°; N2-C3-C4-C5 -179° | 4.39 |

O/N=C\c1ccon1:

| conformer | shape | ΔE (kcal/mol) |
| --- | --- | --- |
| 1 | H9-O1-N2-C3 180°; N2-C3-C4-C5 0° | 0.00 |
| 2 | H9-O1-N2-C3 0°; N2-C3-C4-C5 180°; hydrogen bond O1-H···N8 1.81 Å | 2.37 |
| 3 | H9-O1-N2-C3 -180°; N2-C3-C4-C5 -180° | 4.45 |

CN(C)[C@H]1CC[C@H](Sc2ccoc2)[C@]2(CCO)SCC[C@H]12:

| conformer | shape | ΔE (kcal/mol) |
| --- | --- | --- |
| 1 | C1-N2-C4-C5 76°; C6-C7-S8-C9 76°; C7-S8-C9-C10 69°; C7-C14-C15-C16 -66°; C14-C15-C16-O17 85° | 0.00 |
| 2 | C1-N2-C4-C5 76°; C6-C7-S8-C9 79°; C7-S8-C9-C10 63°; C7-C14-C15-C16 80°; C14-C15-C16-O17 -60°; N2 on C4 equatorial; S8 on C7 equatorial; C15 on C14 equatorial; S18 on C14 axial; C20 on C21 equatorial | 0.13 |
| 3 | C1-N2-C4-C5 76°; C6-C7-S8-C9 -38°; C7-S8-C9-C10 -91°; C7-C14-C15-C16 58°; C14-C15-C16-O17 -73°; N2 on C4 equatorial; S8 on C7 equatorial; C15 on C14 equatorial; S18 on C14 axial; C20 on C21 equatorial | 0.69 |
| 4 | C1-N2-C4-C5 -49°; C6-C7-S8-C9 75°; C7-S8-C9-C10 75°; C7-C14-C15-C16 174°; C14-C15-C16-O17 65°; N2 on C4 equatorial; S8 on C7 equatorial; C15 on C14 equatorial; S18 on C14 axial; C20 on C21 equatorial | 1.38 |
| 5 | C1-N2-C4-C5 76°; C6-C7-S8-C9 83°; C7-S8-C9-C10 72°; C7-C14-C15-C16 -66°; C14-C15-C16-O17 -166°; N2 on C4 equatorial; S8 on C7 equatorial; C15 on C14 equatorial; S18 on C14 axial; C20 on C21 equatorial | 2.32 |